Computed electron affinities of radicals (gas phase, 298.15 K, ±0.03 eV)

| radical | anion | electron affinity (eV) |
| --- | --- | --- |
| c1cc(CCC23CCCC2CCCC[N]3)c2sncc2c1 | c1cc(CCC23CCCC2CCCC[N-]3)c2sncc2c1 | 1.125 |
| c1cc(CCCC2CCC2C[N]c2cncc3c2NCC3)c[nH]1 | c1cc(CCCC2CCC2C[N-]c2cncc3c2NCC3)c[nH]1 | 1.957 |
| c1cc(CCCC2CCC2CNc2cncc3c2[N]CC3)c[nH]1 | c1cc(CCCC2CCC2CNc2cncc3c2[N-]CC3)c[nH]1 | 1.826 |
| C1=CC(CCCC2CCC2CNc2cncc3c2NCC3)=C[N]1 | c1cc(CCCC2CCC2CNc2cncc3c2NCC3)c[n-]1 | 2.945 |